Enthalpies of homolysis, computed (isolated molecules, 298.15 K, machine-learned potential, ±2 kJ/mol):

COC1CC(S)C(=O)O1:

bond	radicals formed	enthalpy of homolysis (kJ/mol)
C-O	[CH3] + [O]C1CC(S)C(=O)O1	359
C-O	C[O] + O=C1O[CH]CC1S	387
C-S	COC1C[CH]C(=O)O1 + [SH]	286
C-H	[CH2]OC1CC(S)C(=O)O1 + [H]	411
C-H	CO[C]1CC(S)C(=O)O1 + [H]	412
C-H	COC1[CH]C(S)C(=O)O1 + [H]	421
C-H	COC1C[C](S)C(=O)O1 + [H]	351
S-H	COC1CC([S])C(=O)O1 + [H]	372

COC1CC(S)OC1=O:

bond	radicals formed	enthalpy of homolysis (kJ/mol)
C-O	[CH3] + [O]C1CC(S)OC1=O	358
C-O	C[O] + O=C1[CH]CC(S)O1	332
C-S	COC1C[CH]OC1=O + [SH]	306
C-H	[CH2]OC1CC(S)OC1=O + [H]	410
C-H	CO[C]1CC(S)OC1=O + [H]	360
C-H	COC1[CH]C(S)OC1=O + [H]	417
C-H	COC1C[C](S)OC1=O + [H]	394
S-H	COC1CC([S])OC1=O + [H]	368

COC1CC(SC)C(=O)O1:

bond	radicals formed	enthalpy of homolysis (kJ/mol)
C-O	[CH3] + CSC1CC([O])OC1=O	355
C-O	C[O] + CSC1C[CH]OC1=O	384
C-S	COC1C[CH]C(=O)O1 + C[S]	280
C-S	COC1CC([S])C(=O)O1 + [CH3]	318
C-H	[CH2]OC1CC(SC)C(=O)O1 + [H]	413
C-H	CO[C]1CC(SC)C(=O)O1 + [H]	412
C-H	COC1[CH]C(SC)C(=O)O1 + [H]	419
C-H	COC1C[C](SC)C(=O)O1 + [H]	352
C-H	[CH2]SC1CC(OC)OC1=O + [H]	398